Electron affinities of radicals (computed, isolated molecules, 298.15 K, ±0.018 eV):

radical: anion; electron affinity (eV)
- CSC=C(C)[O]: CSC=C(C)[O-]; 1.804